# Reaction thermochemistry, computed (isolated molecules, 298.15 K, from a machine-learned potential, ±0.03 eV)

| reaction | ΔH (eV) | ΔG (eV) |
| --- | --- | --- |
| CCc1cocc1CO + C -> CC + Cc1cocc1CO | 0.096 | 0.048 |
| CCc1cocc1CO + ClCl -> CCc1cocc1C(O)Cl + Cl | -1.415 | -1.378 |
| CCc1cocc1CO + ClCl -> CCc1coc(Cl)c1CO + Cl | -1.182 | -1.169 |
| CCc1cocc1CO -> CCc1cocc1C=O + [H][H] | 0.589 | 0.231 |
| CCc1cocc1CO + O[N+](=O)[O-] -> CCc1c(CO)coc1[N+](=O)[O-] + O | -1.165 | -1.098 |
| CCc1cocc1CO + ClCl -> CC(Cl)c1cocc1CO + Cl | -1.334 | -1.282 |
| CCc1cocc1CO + ClCl -> CCc1c(CO)coc1Cl + Cl | -1.201 | -1.186 |
| CCc1cocc1CO + O[N+](=O)[O-] -> CCc1coc([N+](=O)[O-])c1CO + O | -1.199 | -1.115 |
| C#CCCC#C + C -> C#C + C#CCCC | 0.285 | 0.274 |
| C#CCCC#C + [H][H] -> C#CCCC=C | -1.740 | -1.373 |
| C#CCCC#C + C -> C#CC + C#CCC | 0.076 | 0.012 |
| C#CCCC#C + ClCl -> C#CCC(Cl)C#C + Cl | -1.111 | -1.107 |
| NCc1cc(S)no1 + O[N+](=O)[O-] -> NCc1onc(S)c1[N+](=O)[O-] + O | -1.126 | -1.034 |
| NCc1cc(S)no1 + ClCl -> NC(Cl)c1cc(S)no1 + Cl | -1.354 | -1.318 |
| NCc1cc(S)no1 + ClCl -> NCc1onc(S)c1Cl + Cl | -1.090 | -1.070 |
| NCc1cc(S)no1 + C -> CN + Cc1cc(S)no1 | 0.137 | 0.051 |
| CCCNC(=O)CO + C -> CCCNC=O + CCO | 0.415 | 0.324 |
| CCCNC(=O)CO + C -> CCC + CNC(=O)CO | 0.210 | 0.117 |
| CCCNC(=O)CO + O -> CCCN + O=C(O)CO | 0.338 | 0.296 |
| CCCNC(=O)CO -> CCCNC(=O)C=O + [H][H] | 0.893 | 0.526 |
| CCCNC(=O)CO + ClCl -> CCCNC(=O)C(O)Cl + Cl | -1.423 | -1.362 |
| CCCNC(=O)CO + ClCl -> CC(Cl)CNC(=O)CO + Cl | -1.412 | -1.369 |